## Conformers, computed (gas phase, atoms numbered as in the SMILES, hydrogens last, from a machine-learned potential, ±0.1 kcal/mol)

### CC[C@@H](O)[C@H](O)CC(F)(F)F

conformer: shape, ΔE (kcal/mol)
1: C1-C2-C3-O4 -67°; C2-C3-O4-H18 171°; C2-C3-C5-O6 -177°; C3-C5-O6-H20 172°; C3-C5-C7-C8 -168°; hydrogen bond O4-H···O6 2.16 Å, 0.00
2: C1-C2-C3-O4 177°; C2-C3-O4-H18 -49°; C2-C3-C5-O6 -61°; C3-C5-O6-H20 -46°; C3-C5-C7-C8 -70°; hydrogen bond O6-H···O4 2.22 Å, 0.69
3: C1-C2-C3-O4 67°; C2-C3-O4-H18 -63°; C2-C3-C5-O6 63°; C3-C5-O6-H20 177°; C3-C5-C7-C8 -163°, 0.98
4: C1-C2-C3-O4 180°; C2-C3-O4-H18 -41°; C2-C3-C5-O6 -57°; C3-C5-O6-H20 -53°; C3-C5-C7-C8 -172°, 1.16
5: C1-C2-C3-O4 60°; C2-C3-O4-H18 -50°; C2-C3-C5-O6 -63°; C3-C5-O6-H20 -50°; C3-C5-C7-C8 -173°, 1.17

### CC[C@@H](O)[C@H](O)CC=O

1: C1-C2-C3-O4 -59°; C2-C3-O4-H16 81°; C2-C3-C5-O6 -76°; C3-C5-O6-H18 -179°; C3-C5-C7-C8 175°; hydrogen bond O4-H···O6 2.17 Å; hydrogen bond O6-H···O9 2.04 Å, 0.00
2: C1-C2-C3-O4 -62°; C2-C3-O4-H16 -170°; C2-C3-C5-O6 -91°; C3-C5-O6-H18 -15°; C3-C5-C7-C8 59°; hydrogen bond O4-H···O9 1.88 Å; hydrogen bond O6-H···O4 1.98 Å, 0.25
3: C1-C2-C3-O4 60°; C2-C3-O4-H16 -71°; C2-C3-C5-O6 -175°; C3-C5-O6-H18 45°; C3-C5-C7-C8 180°; hydrogen bond O6-H···O4 2.13 Å, 1.42
4: C1-C2-C3-O4 56°; C2-C3-O4-H16 48°; C2-C3-C5-O6 -179°; C3-C5-O6-H18 40°; C3-C5-C7-C8 54°; hydrogen bond O6-H···O4 2.18 Å, 1.43
5: C1-C2-C3-O4 -63°; C2-C3-O4-H16 -68°; C2-C3-C5-O6 178°; C3-C5-O6-H18 47°; C3-C5-C7-C8 56°; hydrogen bond O6-H···O4 2.20 Å, 1.43

### CC[C@@H](O)[C@@H](O)CCC(=O)O

1: C1-C2-C3-O4 65°; C2-C3-O4-H18 177°; C2-C3-C5-O6 174°; C3-C5-O6-H20 164°; C3-C5-C7-C8 154°; hydrogen bond O6-H···O10 1.86 Å, 0.00
2: C1-C2-C3-O4 -179°; C2-C3-O4-H18 170°; C2-C3-C5-O6 -176°; C3-C5-O6-H20 -75°; C3-C5-C7-C8 180°; hydrogen bond O4-H···O6 2.23 Å, 0.73
3: C1-C2-C3-O4 66°; C2-C3-O4-H18 -79°; C2-C3-C5-O6 174°; C3-C5-O6-H20 60°; C3-C5-C7-C8 -172°, 1.72
4: C1-C2-C3-O4 64°; C2-C3-O4-H18 43°; C2-C3-C5-O6 55°; C3-C5-O6-H20 97°; C3-C5-C7-C8 -179°; hydrogen bond O6-H···O10 2.02 Å, 1.78
5: C1-C2-C3-O4 62°; C2-C3-O4-H18 46°; C2-C3-C5-O6 61°; C3-C5-O6-H20 -160°; C3-C5-C7-C8 -166°; hydrogen bond O6-H···O10 2.11 Å, 2.13